Electron affinities of radicals, computed (gas phase, 298.15 K, from a machine-learned potential, ±0.02 eV):

radical	anion	electron affinity (eV)
[C]#Cc1ccc(-c2ccccc2)o1	[C-]#Cc1ccc(-c2ccccc2)o1	3.076
[C]#Cc1ccc(C#C)o1	[C-]#Cc1ccc(C#C)o1	3.248
[C]#Cc1ccc(C#N)o1	[C-]#Cc1ccc(C#N)o1	3.737